Calculated positions (bohr) and forces (hartree/bohr, ±0.00018), one bond to hydrogen stretched or pressed. Atoms in the order of the SMILES, hydrogens last

molecule	bond	relaxed length (bohr)	length (bohr)	force on H, away from its neighbour (hartree/bohr)	energy above the relaxed shape (hartree)
CC(=O)/C=C(\O)c1ccccc1	C4–H16	2.036	2.646	-0.0956	0.0393
N#C/C(=C/C=O)C1CC1	C5–H11	2.083	2.498	-0.0688	0.0178

CC(=O)/C=C(\O)c1ccccc1:

Positions:
C1 6.141 0.805 -4.408
C2 5.080 0.170 -1.852
O3 6.522 -0.405 -0.095
C4 2.375 0.261 -1.529
C5 1.300 -0.284 0.753
O6 2.696 -0.930 2.731
C7 -1.441 -0.242 1.257
C8 -2.361 -1.332 3.476
C9 -4.935 -1.323 3.987
C10 -6.614 -0.214 2.300
C11 -5.708 0.890 0.092
C12 -3.139 0.877 -0.428
H13 8.174 0.545 -4.400
H14 5.689 2.757 -4.883
H15 5.283 -0.393 -5.847
H16 0.855 0.863 -3.610
H17 4.479 -0.894 2.128
H18 -1.045 -2.184 4.782
H19 -5.627 -2.180 5.708
H20 -8.615 -0.201 2.705
H21 -7.001 1.773 -1.218
H22 -2.458 1.774 -2.131

Forces:
C1 0.0001 -0.0004 -0.0002
C2 0.0001 0.0019 -0.0070
O3 -0.0023 0.0000 0.0004
C4 -0.0468 0.0185 -0.0651
C5 -0.0074 0.0016 -0.0041
O6 0.0012 0.0002 -0.0003
C7 0.0002 0.0006 -0.0011
C8 0.0006 -0.0004 0.0005
C9 -0.0005 -0.0002 0.0004
C10 -0.0001 -0.0003 0.0003
C11 0.0004 -0.0001 0.0003
C12 -0.0009 0.0004 0.0003
H13 0.0003 0.0001 0.0001
H14 -0.0001 0.0000 0.0001
H15 0.0000 0.0001 0.0003
H16 0.0559 -0.0221 0.0744
H17 0.0005 -0.0003 0.0004
H18 -0.0002 0.0001 -0.0001
H19 0.0001 0.0001 -0.0003
H20 -0.0002 0.0000 0.0000
H21 -0.0003 0.0001 -0.0002
H22 -0.0006 -0.0001 0.0010

N#C/C(=C/C=O)C1CC1:

Positions:
N1 4.870 2.099 2.090
C2 3.139 0.871 1.558
C3 0.956 -0.595 0.847
C4 0.796 -2.956 1.806
C5 -1.264 -4.772 1.345
O6 -3.075 -4.436 -0.019
C7 -0.863 0.656 -0.838
C8 -1.285 3.478 -0.576
C9 0.102 2.491 -2.816
H10 2.290 -3.608 3.040
H11 -1.016 -6.929 2.581
H12 -2.469 -0.485 -1.338
H13 -3.206 4.118 -0.810
H14 -0.200 4.459 0.845
H15 -0.849 2.440 -4.618
H16 2.115 2.814 -2.892

Forces:
N1 0.0002 0.0003 0.0000
C2 -0.0001 -0.0007 0.0001
C3 -0.0017 0.0004 -0.0012
C4 0.0014 -0.0051 0.0034
C5 -0.0054 -0.0501 0.0213
O6 0.0114 -0.0049 0.0100
C7 0.0004 0.0002 0.0001
C8 0.0000 -0.0002 -0.0003
C9 -0.0002 0.0002 0.0002
H10 -0.0004 -0.0002 -0.0002
H11 -0.0055 0.0599 -0.0335
H12 -0.0003 0.0000 0.0000
H13 -0.0001 0.0000 -0.0001
H14 0.0001 0.0001 0.0002
H15 0.0000 0.0000 0.0000
H16 0.0001 0.0000 0.0000